# Bond strengths, calculated (gas phase, 298.15 K, ±2 kJ/mol)

## O=c1cc(-c2ccccc2)cc[nH]1

bond  radicals formed                                  bond dissociation enthalpy (kJ/mol)
C-C   O=c1c[c]cc[nH]1 + phenyl radical, [c]1ccccc1     488.0
C-H   O=c1[c]c(-c2ccccc2)cc[nH]1 + hydrogen atom, [H]  484.5
C-H   O=c1cc(-c2[c]cccc2)cc[nH]1 + hydrogen atom, [H]  470.1
C-H   O=c1cc(-c2c[c]ccc2)cc[nH]1 + hydrogen atom, [H]  471.8
C-H   O=c1cc(-c2cc[c]cc2)cc[nH]1 + hydrogen atom, [H]  472.9
C-H   O=c1cc(-c2ccccc2)[c]c[nH]1 + hydrogen atom, [H]  486.9
C-H   O=c1cc(-c2ccccc2)c[c][nH]1 + hydrogen atom, [H]  473.5
N-H   O=C1C=C(c2ccccc2)C=C[N]1 + hydrogen atom, [H]    403.2

## C=Cc1nc(NC(C)=O)co1

bond  radicals formed                               bond dissociation enthalpy (kJ/mol)
C-C   vinyl radical, [CH]=C + CC(=O)Nc1co[c]n1      527.5
C-N   C=Cc1n[c]co1 + CC([NH])=O                     498.9
C-N   C=Cc1nc([NH])co1 + acetyl radical, C[C]=O     346.6
C-C   C=Cc1nc(N[C]=O)co1 + methyl radical, [CH3]    377.1
C-H   [CH]=Cc1nc(NC(C)=O)co1 + hydrogen atom, [H]   472.6
C-H   C=[C]c1nc(NC(C)=O)co1 + hydrogen atom, [H]    448.6
N-H   C=Cc1nc([N]C(C)=O)co1 + hydrogen atom, [H]    406.0
C-H   [CH2]C(=O)Nc1coc(C=C)n1 + hydrogen atom, [H]  409.2
C-H   C=Cc1nc(NC(C)=O)[c]o1 + hydrogen atom, [H]    516.4

## CSC1CCCC(ON=O)C1

bond  radicals formed                            bond dissociation enthalpy (kJ/mol)
C-S   methyl radical, [CH3] + O=NOC1CCCC([S])C1  308.8
C-S   C[S] + O=NOC1C[CH]CCC1                     301.8
C-O   CSC1C[CH]CCC1 + [O]N=O                     257.2
N-O   CSC1CCCC([O])C1 + [N]=O                    173.5
C-H   [CH2]SC1CCCC(ON=O)C1 + hydrogen atom, [H]  391.5
C-H   CS[C]1CCCC(ON=O)C1 + hydrogen atom, [H]    385.6
C-H   CSC1[CH]CCC(ON=O)C1 + hydrogen atom, [H]   413.3
C-H   CSC1C[CH]CC(ON=O)C1 + hydrogen atom, [H]   414.3
C-H   CSC1CC[CH]C(ON=O)C1 + hydrogen atom, [H]   420.2
C-H   CSC1CCC[C](ON=O)C1 + hydrogen atom, [H]    407.6
C-H   CSC1[CH]C(ON=O)CCC1 + hydrogen atom, [H]   414.5

## C=Cc1cc(Br)on1

bond  radicals formed                         bond dissociation enthalpy (kJ/mol)
C-C   vinyl radical, [CH]=C + Brc1c[c]no1     509.1
C-Br  C=Cc1c[c]on1 + bromine atom, [Br]       353.2
C-H   [CH]=Cc1cc(Br)on1 + hydrogen atom, [H]  467.4
C-H   C=[C]c1cc(Br)on1 + hydrogen atom, [H]   453.8
C-H   C=Cc1[c]c(Br)on1 + hydrogen atom, [H]   510.4

## C=CCC=Cc1ccccc1

bond  radicals formed                           bond dissociation enthalpy (kJ/mol)
C-C   vinyl radical, [CH]=C + [CH2]C=Cc1ccccc1  340.0
C-C   allyl radical, [CH2]C=C + [CH]=Cc1ccccc1  360.9
C-C   [CH]=CCC=C + phenyl radical, [c]1ccccc1   487.9
C-H   [CH]=CCC=Cc1ccccc1 + hydrogen atom, [H]   465.2
C-H   C=[C]CC=Cc1ccccc1 + hydrogen atom, [H]    451.8
C-H   C=C[CH]C=Cc1ccccc1 + hydrogen atom, [H]   302.2
C-H   C=CC[C]=Cc1ccccc1 + hydrogen atom, [H]    453.0
C-H   C=CCC=[C]c1ccccc1 + hydrogen atom, [H]    435.6
C-H   C=CCC=Cc1[c]cccc1 + hydrogen atom, [H]    472.0
C-H   C=CCC=Cc1c[c]ccc1 + hydrogen atom, [H]    470.6
C-H   C=CCC=Cc1cc[c]cc1 + hydrogen atom, [H]    472.6

## N#CCc1c[nH]c(=O)nc1N

bond  radicals formed                               bond dissociation enthalpy (kJ/mol)
C-C   [C]#N + [CH2]c1c[nH]c(=O)nc1N                 445.1
C-C   [CH2]C#N + Nc1[c]c[nH]c(=O)n1                 408.1
C-N   N#CCc1[c]nc(=O)[nH]c1 + amino radical, [NH2]  444.5
C-H   N#C[CH]c1c[nH]c(=O)nc1N + hydrogen atom, [H]  339.4
C-H   N#CCc1[c][nH]c(=O)nc1N + hydrogen atom, [H]   469.5
N-H   N#CCC1=C[N]C(=O)N=C1N + hydrogen atom, [H]    427.7
N-H   N#CCc1c[nH]c(=O)nc1[NH] + hydrogen atom, [H]  435.2

## C#CCCCCCCO

bond  radicals formed                         bond dissociation enthalpy (kJ/mol)
C-C   [C]#C + [CH2]CCCCCO                     523.2
C-C   C#C[CH2] + [CH2]CCCCO                   327.8
C-C   C#CC[CH2] + [CH2]CCCO                   376.1
C-C   C#CCC[CH2] + [CH2]CCO                   371.8
C-C   C#CCCC[CH2] + [CH2]CO                   371.8
C-C   C#CCCCC[CH2] + [CH2]O                   359.7
C-O   C#CCCCCC[CH2] + hydroxyl radical, [OH]  392.3
C-H   [C]#CCCCCCCO + hydrogen atom, [H]       557.1
C-H   C#C[CH]CCCCCO + hydrogen atom, [H]      372.5
C-H   C#CC[CH]CCCCO + hydrogen atom, [H]      419.3
C-H   C#CCC[CH]CCCO + hydrogen atom, [H]      414.8
C-H   C#CCCC[CH]CCO + hydrogen atom, [H]      413.9
C-H   C#CCCCC[CH]CO + hydrogen atom, [H]      415.3
C-H   C#CCCCCC[CH]O + hydrogen atom, [H]      398.4
O-H   C#CCCCCCC[O] + hydrogen atom, [H]       437.2